# House of single atoms of C, C16, computed

Start (Å):
C -2.60 0.09 -0.01
C -1.37 -0.09 0.04
C -0.18 0.05 -0.06
C 0.99 0.09 -0.07
C 2.35 0.04 0.01
C 2.64 0.93 -0.01
C 2.62 2.06 -0.00
C 2.51 3.33 -0.07
C 1.76 4.21 0.09
C 0.99 5.06 0.07
C 0.25 5.80 0.04
C -0.80 5.33 -0.11
C -1.60 4.43 -0.07
C -2.51 3.59 0.08
C -2.62 2.48 -0.03
C -2.57 1.13 -0.06

Relaxed: C16
Energy released: 636 kcal/mol, ±2%

Relaxed positions (Å):
C (-2.48, 0.21, -0.09); C (-1.39, -0.60, -0.06); C (-0.20, -0.90, -0.02); C (1.14, -0.70, 0.02); C (2.19, -0.07, 0.05); C (3.00, 1.02, 0.08); C (3.30, 2.21, 0.09); C (3.10, 3.56, 0.08); C (2.47, 4.61, 0.07); C (1.38, 5.42, 0.04); C (0.19, 5.71, -0.00); C (-1.15, 5.51, -0.04); C (-2.21, 4.88, -0.07); C (-3.01, 3.79, -0.10); C (-3.31, 2.60, -0.11); C (-3.11, 1.26, -0.11)

---

# House of single atoms of K, K16

Start (Å):
K -6.37 0.01 0.03
K -3.22 -0.03 -0.02
K -0.39 -0.11 -0.04
K 2.56 0.08 -0.01
K 5.52 0.11 0.05
K 6.33 2.17 -0.02
K 6.32 5.15 -0.01
K 6.32 8.07 -0.06
K 4.36 10.36 0.05
K 2.40 12.43 -0.13
K 0.25 14.40 0.14
K -1.83 12.88 0.00
K -3.80 10.77 -0.06
K -6.03 8.73 -0.06
K -6.39 5.89 -0.08
K -6.30 3.00 -0.00

Relaxed: K16
Energy released: 1524 kJ/mol, ±2%

Heated to 2200 K, 1.5 ps at each temperature: K10, K2 and 4 K

---

# Pair of linked rings of single atoms of O and P, P10O13

Start (Å):
P 2.48 1.39 0.03
P 1.46 2.46 -0.01
O -0.11 2.86 0.01
O -1.59 2.67 0.05
O -2.33 1.39 -0.00
O -2.83 0.09 -0.06
P -2.46 -1.35 0.01
P -1.52 -2.55 -0.07
P -0.05 -2.87 0.02
O 1.40 -2.38 0.09
O 2.36 -1.31 -0.00
O 5.95 0.01 -0.06
P 5.36 0.06 1.37
P 4.36 0.03 2.44
P 2.91 0.04 2.92
P 1.47 -0.10 2.49
P 0.50 0.05 1.32
O 0.20 -0.11 0.10
O 0.56 -0.02 -1.40
O 1.44 0.10 -2.60
O 3.07 0.09 -2.90
O 4.26 0.13 -2.40
O 5.41 0.01 -1.40

Relaxed: P10O7 and 3 O2 (oxygen)
Energy released: 88.9 eV, ±2%

---

# Tree of single atoms of O and Si, Si6O6

Start (Å):
O -0.06 0.04 0.04
Si -0.03 1.85 -0.00
O 0.04 3.64 -0.03
Si -0.03 5.36 0.02
O 0.04 7.33 -0.04
Si -0.05 9.09 0.06
O -3.80 3.81 -0.02
Si -1.89 3.24 -0.09
O 1.98 3.15 0.03
Si 3.75 3.85 -0.13
O -2.55 7.15 -0.03
Si 2.54 7.14 -0.02

Relaxed: Si6O6
Energy released: 561 kcal/mol, ±2%

Heated to 2200 K, 1.5 ps at each temperature: Si5O5 and SiO